Proton affinities (calculated, gas phase, 298.15 K, from a machine-learned potential, ±2 kJ/mol)

**COc1ccc(C(C)(C)C)nn1**

ion formed: atom, proton affinity (kJ/mol)
COc1ccc(C(C)(C)C)[nH+]n1: N, 968.8
COc1ccc(C(C)(C)C)n[nH+]1: N, 948.4
C[OH+]c1ccc(C(C)(C)C)nn1: O, 765.3

**COc1ccc(C(C)C)nn1**

COc1ccc(C(C)C)[nH+]n1: N, 961.8
COc1ccc(C(C)C)n[nH+]1: N, 945.4
C[OH+]c1ccc(C(C)C)nn1: O, 763.8